Calculated bonds broken and formed (isolated molecules, 298.15 K, bond dissociation enthalpies in kJ/mol, ±2 kJ/mol)

Cc1ccc(C=CC(O)C(C)C)cc1 + chloromethane, CCl → methane, C + Cc1ccc(C=CC(O)C(C)C)c(Cl)c1
Broken: H-C in Cc1ccc(C=CC(O)C(C)C)cc1 469, C-Cl in chloromethane, CCl 350
Formed: H-C in methane, C 438, C-Cl in Cc1ccc(C=CC(O)C(C)C)c(Cl)c1 401
ΔH = 819 - 839 = -20 kJ/mol

COC(=O)C(C)=C[SiH3] + ammonia, N → methylamine, CN + CC(=C[SiH3])C(=O)O
Broken: C-O in COC(=O)C(C)=C[SiH3] 371, N-H in ammonia, N 449
Formed: C-N in methylamine, CN 352, O-H in CC(=C[SiH3])C(=O)O 461
ΔH = 820 - 813 = 7 kJ/mol

CC(=O)CC(=O)F + hydrogen fluoride, F → CC(=O)CF + O=CF
Broken: C-C in CC(=O)CC(=O)F 368, F-H in hydrogen fluoride, F 570
Formed: C-F in CC(=O)CF 438, C-H in O=CF 423
ΔH = 938 - 861 = 77 kJ/mol

C#Cc1cc2cccc(CC)c2[nH]1 + hydrogen chloride, Cl → C#Cc1cc2c(Cl)ccc(CC)c2[nH]1 + hydrogen, [H][H]
Broken: C-H in C#Cc1cc2cccc(CC)c2[nH]1 475, Cl-H in hydrogen chloride, Cl 431
Formed: C-Cl in C#Cc1cc2c(Cl)ccc(CC)c2[nH]1 412, H-H in hydrogen, [H][H] 435
ΔH = 906 - 847 = 59 kJ/mol

CC(=O)CCC(=O)CC(O)Oc1ccccc1 + chlorine, ClCl → OC(Cl)Oc1ccccc1 + CC(=O)CCC(=O)CCl
Broken: C-C in CC(=O)CCC(=O)CC(O)Oc1ccccc1 355, Cl-Cl in chlorine, ClCl 242
Formed: C-Cl in OC(Cl)Oc1ccccc1 349, C-Cl in CC(=O)CCC(=O)CCl 321
ΔH = 597 - 670 = -73 kJ/mol